Bonds broken and formed, calculated (isolated molecules, 298.15 K, bond dissociation enthalpies in kJ/mol, ±2 kJ/mol)

OCN1CCCCC1 + ClCl -> Cl + OCN1CCCC(Cl)C1
Broken: H-C in OCN1CCCCC1 419.4, Cl-Cl in ClCl 242.0
Formed: H-Cl in Cl 431.1, C-Cl in OCN1CCCC(Cl)C1 364.2
ΔH = 661.4 - 795.3 = -133.9 kJ/mol

ON1CCC(Br)CC1 + O -> OO + BrC1CCNCC1
Broken: O-N in ON1CCC(Br)CC1 264.5, O-H in O 496.4
Formed: O-O in OO 209.5, N-H in BrC1CCNCC1 398.9
ΔH = 760.9 - 608.4 = 152.5 kJ/mol

ON1CCC(S)CC1 + C -> CO + SC1CCNCC1
Broken: O-N in ON1CCC(S)CC1 266.2, C-H in C 438.0
Formed: O-C in CO 384.1, N-H in SC1CCNCC1 400.3
ΔH = 704.2 - 784.4 = -80.2 kJ/mol

SC1CCN(Br)CC1 + [H][H] -> BrN1CCCCC1 + S
Broken: C-S in SC1CCN(Br)CC1 313.0, H-H in [H][H] 435.4
Formed: C-H in BrN1CCCCC1 416.1, S-H in S 380.5
ΔH = 748.4 - 796.6 = -48.2 kJ/mol